**Computed bonds broken and formed (gas phase, 298.15 K, bond dissociation enthalpies in kJ/mol, machine-learned potential, ±2 kJ/mol)**

O=C(O)CC(=O)C=CCCO + methane, C → CCC=CC(=O)CC(=O)O + methanol, CO: ΔH 25.3 kJ/mol
  broken: C-C in O=C(O)CC(=O)C=CCCO 296.0, C-H in methane, C 438.0
  formed: C-C in CCC=CC(=O)CC(=O)O 307.1, C-H in methanol, CO 401.6